## Isomers (computed, gas phase, 298.15 K)

### C3H7NO2S (±0.007 eV)

isomer	enthalpy above the lowest of these (eV)
CS(=O)(=O)/C=C\N	0.000
CS(=O)(=O)/C=C/N	0.089

### C13H20BrN3OS2 (±0.013 eV)

isomer	enthalpy above the lowest of these (eV)
CC(=O)N[C@H]1N[C@H]2S[C@@H](C(C)(C)C)[C@](Br)(C#N)C[C@H]2S1	0.078
CC(=O)N[C@H]1N[C@H]2S[C@H](C(C)(C)C)[C@@](Br)(C#N)C[C@@H]2S1	0.274
CC(=O)N[C@H]1N[C@H]2S[C@H](C(C)(C)C)[C@@](Br)(C#N)C[C@H]2S1	0.000
CC(=O)N[C@H]1N[C@H]2S[C@@H](C(C)(C)C)[C@@](Br)(C#N)C[C@H]2S1	0.022

### C6H12BrNS (±0.008 eV)

isomer	enthalpy above the lowest of these (eV)
CS[C@H]1CCC[C@@H](Br)N1	0.000
CS[C@H]1CCC[C@H](Br)N1	0.084

### C8H17O5P (±0.01 eV)

isomer	enthalpy above the lowest of these (eV)
COP(=O)(OC)O[C@H]1CCC[C@H]1CO	0.000
COP(=O)(OC)O[C@H]1CCC[C@@H]1CO	0.057

### C4H6N2O5 (±0.02 eV)

isomer	enthalpy above the lowest of these (eV)
CC(=O)[C@H](N[N+](=O)[O-])C(=O)O	0.000
O=[N+]([O-])[C@H]1CO[C@H]([N+](=O)[O-])C1	2.830

### C14H21F4NO (±0.013 eV)

isomer	enthalpy above the lowest of these (eV)
FC(F)CN([C@H]1C[C@H]2CCO[C@H]21)[C@H]1CCC[C@H]1C(F)F	0.064
FC(F)CN([C@H]1CCC[C@@H]1C(F)F)[C@@H]1C[C@@H]2CCO[C@@H]21	0.000
FC(F)CN([C@H]1CCC[C@H]1C(F)F)[C@@H]1C[C@H]2CCO[C@H]21	0.102
FC(F)CN([C@H]1CCC[C@@H]1C(F)F)[C@@H]1C[C@@H]2CCO[C@H]21	0.993